Enthalpies of homolysis (calculated, gas phase, 298.15 K, machine-learned potential, ±1.8 kJ/mol)

**O=P(O)(O)CCCO**

bond	radicals formed	enthalpy of homolysis (kJ/mol)
O-P	O=[P](O)CCCO + hydroxyl radical, [OH]	516.3
O-H	[O]P(=O)(O)CCCO + hydrogen atom, [H]	494.6
O-H	[O]CCCP(=O)(O)O + hydrogen atom, [H]	457.9
C-O	[CH2]CCP(=O)(O)O + hydroxyl radical, [OH]	417.6
C-H	O=P(O)(O)C[CH]CO + hydrogen atom, [H]	416.4
C-H	O=P(O)(O)[CH]CCO + hydrogen atom, [H]	416.3
C-H	O=P(O)(O)CC[CH]O + hydrogen atom, [H]	411.3
C-P	O=[P](O)O + [CH2]CCO	408.8
C-C	[CH2]P(=O)(O)O + [CH2]CO	399.2
C-C	[CH2]CP(=O)(O)O + [CH2]O	382.2

**O=P(O)(O)CCCl**

bond	radicals formed	enthalpy of homolysis (kJ/mol)
O-P	O=[P](O)CCCl + hydroxyl radical, [OH]	508.9
O-H	[O]P(=O)(O)CCCl + hydrogen atom, [H]	482.7
C-H	O=P(O)(O)[CH]CCl + hydrogen atom, [H]	417.8
C-H	O=P(O)(O)C[CH]Cl + hydrogen atom, [H]	410.1
C-P	O=[P](O)O + [CH2]CCl	381.4
C-C	[CH2]P(=O)(O)O + [CH2]Cl	369.5
C-Cl	[CH2]CP(=O)(O)O + chlorine atom, [Cl]	349.8

**O=P(O)(O)CCO**

bond	radicals formed	enthalpy of homolysis (kJ/mol)
O-P	O=[P](O)CCO + hydroxyl radical, [OH]	507.1
O-H	[O]P(=O)(O)CCO + hydrogen atom, [H]	483.0
O-H	[O]CCP(=O)(O)O + hydrogen atom, [H]	446.5
C-H	O=P(O)(O)[CH]CO + hydrogen atom, [H]	422.0
C-O	[CH2]CP(=O)(O)O + hydroxyl radical, [OH]	401.1
C-P	O=[P](O)O + [CH2]CO	395.8
C-H	O=P(O)(O)C[CH]O + hydrogen atom, [H]	390.3
C-C	[CH2]P(=O)(O)O + [CH2]O	373.2

**O=P(O)(O)CCl**

bond	radicals formed	enthalpy of homolysis (kJ/mol)
O-P	O=[P](O)CCl + hydroxyl radical, [OH]	509.2
O-H	[O]P(=O)(O)CCl + hydrogen atom, [H]	485.3
C-H	O=P(O)(O)[CH]Cl + hydrogen atom, [H]	403.9
C-P	O=[P](O)O + [CH2]Cl	360.2
C-Cl	[CH2]P(=O)(O)O + chlorine atom, [Cl]	334.9

**O=P(O)(O)CO**

bond	radicals formed	enthalpy of homolysis (kJ/mol)
O-P	O=[P](O)CO + hydroxyl radical, [OH]	504.5
O-H	[O]P(=O)(O)CO + hydrogen atom, [H]	486.9
O-H	[O]CP(=O)(O)O + hydrogen atom, [H]	441.8
C-O	[CH2]P(=O)(O)O + hydroxyl radical, [OH]	379.8
C-H	O=P(O)(O)[CH]O + hydrogen atom, [H]	375.8
C-P	O=[P](O)O + [CH2]O	357.5

**O=P(O)(O)CS**

bond	radicals formed	enthalpy of homolysis (kJ/mol)
O-P	O=[P](O)CS + hydroxyl radical, [OH]	508.7
O-H	[O]P(=O)(O)CS + hydrogen atom, [H]	485.7
C-H	O=P(O)(O)[CH]S + hydrogen atom, [H]	377.6
S-H	O=P(O)(O)C[S] + hydrogen atom, [H]	371.1
C-P	O=[P](O)O + [CH2]S	357.7
C-S	[CH2]P(=O)(O)O + sulfanyl radical, [SH]	311.9

**O=P(O)(O)C[SiH3]**

bond	radicals formed	enthalpy of homolysis (kJ/mol)
O-P	O=[P](O)C[SiH3] + hydroxyl radical, [OH]	504.9
O-H	[O]P(=O)(O)C[SiH3] + hydrogen atom, [H]	479.6
C-H	O=P(O)(O)[CH][SiH3] + hydrogen atom, [H]	420.2
Si-H	O=P(O)(O)C[SiH2] + hydrogen atom, [H]	388.1
C-P	O=[P](O)O + [CH2][SiH3]	387.4
C-Si	[CH2]P(=O)(O)O + [SiH3]	374.2

**O=[N+]([O-])CP(=O)(O)O**

bond	radicals formed	enthalpy of homolysis (kJ/mol)
O-P	O=[N+]([O-])C[P](=O)O + hydroxyl radical, [OH]	516.6
O-H	[O]P(=O)(O)C[N+](=O)[O-] + hydrogen atom, [H]	491.6
C-H	O=[N+]([O-])[CH]P(=O)(O)O + hydrogen atom, [H]	418.3
C-P	[CH2][N+](=O)[O-] + O=[P](O)O	366.5
C-N	O=[N+][O-] + [CH2]P(=O)(O)O	236.8